Distorted molecules, calculated positions (Å) and forces (kJ/mol/Å, ±0.9). Atoms in the order of the SMILES, hydrogens last

**CN(C)C1=C[C@@H]1[S@](C)=O**

Energy above the relaxed shape: 30.5 kJ/mol

atom x y z Fx Fy Fz
C1 0.977 1.324 1.626 202.6 -73.9 -89.0
N2 1.409 0.023 0.960 -193.7 219.9 200.7
C3 2.652 0.070 0.315 184.9 -81.9 10.1
C4 0.397 -0.613 0.387 -57.5 -231.7 -244.9
C5 -0.002 -1.518 -0.524 -5.7 129.2 164.3
C6 -1.061 -0.863 0.325 58.7 47.5 -20.5
S7 -2.013 0.555 -0.354 39.8 72.4 10.6
C8 -2.849 -0.354 -1.647 154.1 -50.7 7.2
O9 -1.001 1.458 -1.015 -57.5 -64.7 25.1
H10 1.770 1.557 2.355 -48.5 5.7 -18.4
H11 0.912 2.121 0.866 -9.8 -28.9 29.9
H12 0.042 1.169 2.105 -66.4 -8.1 35.7
H13 3.443 0.331 1.042 -40.3 13.2 -35.5
H14 2.696 0.713 -0.542 -12.1 65.8 -39.0
H15 2.912 -0.922 -0.040 -6.1 -21.8 -5.2
H16 0.153 -2.241 -1.295 10.2 -3.4 -5.0
H17 -1.611 -1.306 1.146 -11.0 -33.0 10.4
H18 -3.406 0.359 -2.203 -52.3 38.7 -54.4
H19 -3.457 -1.121 -1.193 -29.6 -16.9 7.7
H20 -2.027 -0.806 -2.241 -59.8 22.4 10.1

Bond to hydrogen, length, relaxed length, force on H away from its neighbour:
C1–H10 1.102 1.090 -45.9
C1–H11 1.103 1.093 -40.9
C1–H12 1.062 1.087 75.7
C3–H13 1.106 1.088 -49.1
C3–H14 1.072 1.093 70.1
C3–H15 1.085 1.087 20.2
C5–H16 1.068 1.072 7.4
C6–H17 1.083 1.091 27.0
C8–H18 1.062 1.085 81.9
C8–H19 1.079 1.090 31.9
C8–H20 1.110 1.090 -58.8

**OCCCCc1cccs1**

Energy above the relaxed shape: 57.5 kJ/mol

atom x y z Fx Fy Fz
O1 1.165 0.435 2.976 82.4 -125.8 99.0
C2 -0.209 0.428 2.873 -134.2 172.5 -50.3
C3 -0.715 0.207 1.463 -99.0 -374.5 109.5
C4 -0.332 -1.232 0.926 102.5 220.5 29.2
C5 -0.644 -1.378 -0.537 -25.6 -350.5 32.7
C6 0.013 -0.471 -1.428 113.8 152.8 -152.7
C7 -0.538 0.416 -2.334 41.3 -23.9 73.5
C8 0.398 1.224 -3.009 206.1 -13.5 -63.5
C9 1.717 0.873 -2.684 -36.0 40.6 10.8
S10 1.744 -0.369 -1.461 -24.4 61.8 -62.2
H11 1.519 1.082 2.409 56.4 106.8 -93.8
H12 -0.617 1.422 3.198 13.3 -71.7 10.6
H13 -0.565 -0.334 3.533 -28.1 -41.5 42.6
H14 -0.337 0.880 0.801 105.9 214.7 -168.0
H15 -1.810 0.252 1.424 10.1 26.4 16.2
H16 -0.798 -1.967 1.523 -65.5 -86.6 50.2
H17 0.745 -1.346 1.067 3.1 -6.8 7.4
H18 -1.688 -1.316 -0.681 -134.7 36.2 -18.9
H19 -0.449 -2.480 -0.845 2.8 152.7 40.2
H20 -1.587 0.509 -2.462 -70.4 1.4 -5.3
H21 0.208 1.971 -3.795 -15.3 -46.2 62.3
H22 2.675 1.316 -3.039 -104.5 -45.0 30.3

Bond to hydrogen, length, relaxed length, force on H away from its neighbour:
O1–H11 0.930 0.959 152.9
C2–H12 1.123 1.093 -65.3
C2–H13 1.069 1.089 65.2
C3–H14 1.017 1.094 290.8
C3–H15 1.097 1.094 -9.6
C4–H16 1.055 1.093 117.6
C4–H17 1.092 1.091 4.7
C5–H18 1.056 1.092 137.9
C5–H19 1.161 1.092 -155.2
C7–H20 1.061 1.080 70.4
C8–H21 1.101 1.079 -73.2
C9–H22 1.114 1.075 -117.5

**C#CC[C@@H](Cl)CCCC(=O)O**

Energy above the relaxed shape: 359.4 kJ/mol

atom x y z Fx Fy Fz
C1 2.538 2.032 0.686 -150.2 47.8 -173.2
C2 1.687 2.128 -0.192 312.8 -65.0 139.2
C3 0.811 2.031 -1.297 -496.4 108.8 319.1
C4 -0.275 0.953 -0.960 -221.5 98.4 286.2
Cl5 -1.584 1.038 -2.126 -80.3 47.8 -90.1
C6 0.168 -0.451 -0.927 143.6 -60.3 322.0
C7 -0.775 -1.612 -0.581 -204.8 406.5 -28.0
C8 -1.583 -1.258 0.801 -392.4 -368.3 -712.6
C9 -0.641 -1.008 1.752 144.5 -113.6 734.9
O10 -0.555 -0.006 2.433 81.6 -22.7 -131.5
O11 -0.075 -2.237 2.316 -821.4 -186.2 -1003.8
H12 3.362 2.175 1.317 30.1 -7.6 61.7
H13 1.026 1.724 -2.231 202.3 -18.0 -299.7
H14 0.169 2.979 -1.259 99.8 -99.9 -73.9
H15 -0.809 1.224 0.097 143.1 -49.4 -232.1
H16 0.977 -0.391 -0.171 -22.3 -31.8 25.7
H17 0.743 -0.718 -1.727 106.4 -46.2 -270.8
H18 -0.286 -2.496 -0.528 175.0 -246.6 61.4
H19 -1.403 -1.699 -1.480 -60.2 -1.2 70.9
H20 -2.210 -0.378 0.517 36.8 -85.4 75.8
H21 -2.262 -2.327 0.848 179.2 316.7 75.8
H22 0.463 -1.982 2.875 794.3 376.1 843.1

Bond to hydrogen, length, relaxed length, force on H away from its neighbour:
C1–H12 1.048 1.062 59.8
C3–H13 1.006 1.091 326.9
C3–H14 1.146 1.090 -141.1
C4–H15 1.215 1.088 -275.9
C6–H16 1.109 1.093 -0.5
C6–H17 1.021 1.093 284.3
C7–H18 1.012 1.089 303.3
C7–H19 1.100 1.090 -23.5
C8–H20 1.117 1.088 -107.2
C8–H21 1.267 1.089 -360.4
O11–H22 0.817 0.966 1217.8

**C=CC(=C)CO/C=C/N(C)C**

Energy above the relaxed shape: 30.0 kJ/mol

atom x y z Fx Fy Fz
C1 -3.445 1.084 1.689 85.6 -56.5 -185.4
C2 -2.559 0.977 2.652 58.3 18.6 249.9
C3 -1.174 0.535 2.565 93.8 -4.7 -73.2
C4 -0.361 0.430 3.630 -100.3 46.2 43.1
C5 -0.652 0.215 1.181 -80.0 -123.5 28.7
O6 0.691 -0.162 1.226 77.2 -34.3 -100.6
C7 1.276 -0.503 -0.020 -38.7 65.7 208.6
C8 0.626 -0.540 -1.184 196.5 -48.4 49.9
N9 1.248 -0.956 -2.353 -125.3 44.3 -155.1
C10 2.637 -1.225 -2.320 118.2 27.4 84.3
C11 0.877 -0.080 -3.487 184.4 -1.8 70.9
H12 -3.171 0.822 0.661 -21.5 13.7 33.1
H13 -4.420 1.411 1.854 -131.3 44.5 28.9
H14 -2.856 1.234 3.693 8.9 -14.1 -76.8
H15 0.657 0.104 3.563 20.7 -6.4 -14.8
H16 -0.753 0.719 4.608 18.2 -21.2 -24.3
H17 -0.790 1.042 0.506 -10.6 58.0 -28.5
H18 -1.272 -0.633 0.794 34.6 44.3 3.9
H19 2.331 -0.693 0.167 -38.4 -8.7 -36.0
H20 -0.375 -0.265 -1.262 -139.8 26.3 -20.2
H21 3.248 -0.333 -2.024 -30.8 -30.4 -13.5
H22 3.005 -1.549 -3.285 -16.4 -9.2 -19.8
H23 2.863 -2.004 -1.583 -10.0 6.0 -17.1
H24 1.231 -0.537 -4.405 -21.4 -5.8 -14.1
H25 1.391 0.904 -3.386 -29.9 -34.6 -7.3
H26 -0.168 0.078 -3.489 -101.9 4.8 -14.6

Bond to hydrogen, length, relaxed length, force on H away from its neighbour:
C1–H12 1.096 1.081 -39.7
C1–H13 1.042 1.080 141.5
C2–H14 1.113 1.083 -77.5
C4–H15 1.071 1.078 22.5
C4–H16 1.093 1.081 -33.9
C5–H17 1.076 1.097 63.8
C5–H18 1.119 1.098 -54.1
C7–H19 1.088 1.079 -41.9
C8–H20 1.041 1.080 142.9
C10–H21 1.121 1.102 -44.5
C10–H22 1.082 1.089 14.8
C10–H23 1.096 1.088 -17.8
C11–H24 1.085 1.088 7.4
C11–H25 1.115 1.098 -45.0
C11–H26 1.057 1.089 101.5

**SCOCC1CC1**

Energy above the relaxed shape: 89.0 kJ/mol

atom x y z Fx Fy Fz
S1 -1.644 1.996 -0.970 -27.0 -129.4 -54.5
C2 -1.104 0.282 -1.655 39.4 148.7 84.3
O3 -1.475 -0.797 -0.821 26.9 115.2 -110.5
C4 -0.844 -0.751 0.416 273.9 -338.6 48.8
C5 0.691 -0.861 0.357 223.9 174.7 -33.5
C6 1.561 0.554 0.465 98.8 -461.1 -55.3
C7 1.511 -0.436 1.605 26.0 -84.5 -86.3
H8 -2.942 1.678 -1.133 11.6 29.6 13.8
H9 -1.563 0.173 -2.621 -23.2 -23.8 -11.0
H10 -0.017 0.520 -1.774 -69.5 -95.1 24.0
H11 -1.056 -1.725 0.938 -76.4 112.6 -34.3
H12 -1.018 0.093 1.007 -101.1 128.0 80.1
H13 1.178 -1.615 -0.332 -83.0 84.7 97.1
H14 2.476 0.565 -0.148 -63.8 19.3 42.8
H15 0.960 1.366 0.491 -144.8 243.0 17.2
H16 2.451 -1.026 1.821 -128.1 78.0 -22.4
H17 0.922 -0.172 2.477 16.4 -1.0 -0.2

Bond to hydrogen, length, relaxed length, force on H away from its neighbour:
S1–H8 1.346 1.337 -19.8
C2–H9 1.075 1.085 22.2
C2–H10 1.119 1.090 -90.3
C4–H11 1.125 1.089 -99.0
C4–H12 1.045 1.094 165.5
C5–H13 1.132 1.082 -151.3
C6–H14 1.101 1.079 -76.6
C6–H15 1.011 1.081 281.8
C7–H16 1.131 1.078 -151.5
C7–H17 1.085 1.080 -9.3

**C=C[C@@H](CC(C)=O)N/C=C\N(C)C**

Energy above the relaxed shape: 632.2 kJ/mol

atom x y z Fx Fy Fz
C1 0.399 3.553 -1.643 -735.6 -425.5 -829.7
C2 -0.403 2.376 -1.462 279.0 194.4 -115.7
C3 -0.242 1.613 -0.189 -542.1 -230.3 -288.9
C4 -1.728 1.736 0.476 406.0 -1283.8 -204.2
C5 -1.666 1.053 1.879 -548.7 -4.5 -262.4
C6 -3.048 0.848 2.556 -8.3 83.5 -146.6
O7 -0.700 0.623 2.344 419.1 -116.4 180.7
N8 0.089 0.190 -0.425 -160.1 811.5 -1038.5
C9 1.101 -0.148 -1.229 397.9 121.6 -112.9
C10 1.914 -1.229 -0.973 -440.2 226.6 88.8
N11 1.432 -2.185 -0.018 369.9 -28.0 -82.8
C12 0.420 -3.007 -0.626 27.4 134.0 -312.6
C13 2.753 -3.028 0.336 -625.5 205.9 400.7
H14 0.194 4.071 -2.913 105.1 -115.3 435.2
H15 0.996 3.854 -0.948 350.8 216.6 368.0
H16 -1.018 1.819 -2.269 98.8 143.4 125.5
H17 0.400 1.969 0.458 329.5 230.2 300.0
H18 -1.924 2.596 0.566 -272.8 1168.0 113.0
H19 -2.458 1.243 -0.286 101.9 59.0 164.3
H20 -2.910 0.564 3.589 -22.5 -14.2 6.4
H21 -3.811 0.230 1.976 136.1 42.0 69.6
H22 -3.427 1.867 2.440 -52.7 3.0 65.2
H23 0.028 -0.244 0.286 -87.0 -727.3 1133.8
H24 1.507 0.705 -1.938 -107.5 -198.3 120.9
H25 2.679 -1.323 -1.620 265.7 -109.4 -171.9
H26 0.748 -3.653 -1.452 56.1 24.3 -26.9
H27 0.097 -3.677 0.038 -172.6 -222.9 282.3
H28 -0.410 -2.416 -1.095 67.6 -23.8 89.8
H29 3.114 -3.568 -0.407 165.3 -211.0 -332.9
H30 2.293 -3.606 1.146 54.6 -81.9 -33.4
H31 3.362 -2.392 0.884 145.0 129.0 14.8

Bond to hydrogen, length, relaxed length, force on H away from its neighbour:
C1–H14 1.387 1.081 -457.1
C1–H15 0.964 1.083 550.0
C2–H16 1.157 1.086 -209.0
C3–H17 0.979 1.097 498.3
C4–H18 0.887 1.093 1204.7
C4–H19 1.165 1.093 -196.3
C6–H20 1.080 1.086 7.0
C6–H21 1.140 1.090 -149.2
C6–H22 1.093 1.090 14.1
N8–H23 0.835 1.014 1349.4
C9–H24 1.181 1.080 -252.7
C10–H25 1.006 1.086 322.7
C12–H26 1.099 1.100 22.7
C12–H27 0.997 1.090 393.7
C12–H28 1.122 1.087 -100.1
C13–H29 0.987 1.101 426.5
C13–H30 1.096 1.088 -4.4
C13–H31 1.037 1.087 172.1